# Geometry (calculated, gas phase, Å, at the energy minimum)

37
C13H17BrClNO3S
S 1.27 -1.50 0.07
H 0.80 1.41 1.21
C -0.58 -1.04 -2.38
H -2.84 0.19 1.01
Cl -1.64 2.38 2.49
H -0.36 -0.75 4.68
C 2.82 -0.77 0.65
H 0.59 -1.98 3.83
H 1.91 -1.59 -2.27
C -1.04 -0.62 -0.98
H -3.33 1.70 0.23
H 2.64 -0.08 1.47
H 3.37 -0.29 -0.15
H -1.37 -1.48 -0.39
H -0.29 -2.09 -2.41
C 0.22 -0.02 -0.32
C 0.97 0.68 -1.48
H -1.06 2.54 0.25
N 0.19 1.15 -4.94
H 3.41 -1.61 1.02
C -0.26 -0.19 2.13
H 1.42 -0.74 4.81
H -1.94 1.19 -1.74
H 2.04 0.70 -1.32
C 0.57 -0.95 4.17
H -1.38 -0.90 -3.11
O 0.71 -0.07 3.04
O 1.80 -1.00 -3.03
C 0.67 -0.20 -2.74
C -2.52 0.98 0.32
O -1.18 -0.97 2.22
C 0.43 0.58 -3.96
C -0.06 0.78 0.97
C -1.30 1.68 0.87
H -3.06 -0.12 -1.45
C -2.19 0.39 -1.05
Br 0.58 2.58 -1.73
SMILES: COC(=O)[C@@H]1[C@H](Cl)CC[C@H]2C[C@@](O)(C#N)[C@@H](Br)[C@]21SC

35
C10H18N2O5
H -0.18 -3.27 1.64
H 2.44 -0.76 2.27
O -1.68 -1.70 -3.15
H -0.83 0.86 1.21
H 1.24 4.60 1.23
H -0.14 1.19 -2.34
C 0.32 -0.90 0.66
C 1.57 3.78 0.61
O 1.84 1.45 -0.57
N 0.40 -1.30 2.04
C -0.98 -0.01 -0.78
H -2.42 -1.70 -2.54
H -1.72 -1.61 0.51
H -2.13 0.30 -3.41
H -0.73 -2.24 -0.84
H 0.57 -0.41 -2.17
H 0.65 -3.03 3.18
C 0.88 1.60 0.15
C 0.63 -2.73 2.13
C -0.88 -1.42 -0.15
H 1.59 4.07 -0.44
O -3.29 -0.22 -1.09
O -2.49 1.76 -0.69
H 2.57 3.44 0.90
H 1.49 -0.88 3.76
O 0.62 2.73 0.82
H -0.70 -0.30 -4.23
H 1.58 -3.03 1.66
H 1.26 0.50 2.69
C 1.46 -0.57 2.72
C -0.37 0.14 -2.17
C -0.16 0.55 0.41
C -1.27 -0.35 -3.30
H 1.27 -1.07 0.12
N -2.37 0.56 -0.84
SMILES: COC(=O)[C@@H]1[C@@H](N(C)C)C[C@@]1(CCO)[N+](=O)[O-]